Calculated positions (Å), relaxed molecules. Atoms in no particular order

F1: at (-2.264, -1.212, -1.117)
H2: at (3.345, -0.281, 0.799)
H3: at (-0.744, -0.412, -2.159)
H4: at (-0.264, -1.741, 0.244)
H5: at (1.896, 0.242, 1.714)
O6: at (1.467, 1.146, -0.916)
C7: at (2.295, -0.475, 1.002)
H8: at (-2.670, 1.229, -1.081)
C9: at (-1.633, 1.059, -0.809)
O10: at (-0.426, 0.106, 2.264)
C11: at (-0.236, -0.689, -0.030)
C12: at (-1.183, -0.345, -1.165)
H13: at (-0.976, 1.799, -1.260)
H14: at (2.163, -1.493, 1.364)
S15: at (1.466, -0.296, -0.574)
O16: at (-1.523, 1.158, 0.620)
C17: at (-0.709, 0.204, 1.106)

Bonds of each atom but hydrogen, with their lengths:
F1: C12 1.387
O6: S15 1.482
C7: H2 1.087, H5 1.086, H14 1.088, S15 1.790
C9: H8 1.085, C12 1.517, H13 1.087, O16 1.437
O10: C17 1.196
C11: H4 1.087, C12 1.518, S15 1.830, C17 1.520
C12: F1 1.387, H3 1.089, C9 1.517, C11 1.518
S15: O6 1.482, C7 1.790, C11 1.830
O16: C9 1.437, C17 1.345
C17: O10 1.196, C11 1.520, O16 1.345

Double bonds: O6=S15, O10=C17

SMILES: C[S@](=O)[C@H]1C(=O)OC[C@@H]1F

Atoms in the order of the SMILES: C7, S15, O6, C11, C17, O10, O16, C9, C12, F1

C1: at (-0.905, -0.877, 0.669)
F2: at (-1.030, 2.200, -0.950)
H3: at (1.032, 0.736, -0.355)
C4: at (-0.280, 1.499, -1.807)
F5: at (0.622, 2.341, -2.324)
F6: at (-1.078, 1.108, -2.806)
C7: at (0.393, 0.329, -1.135)
N8: at (0.661, -1.028, 2.568)
H9: at (-1.099, -1.266, -1.364)
H10: at (0.176, 0.768, 1.553)
C11: at (-0.305, -0.166, 1.840)
N12: at (1.587, -1.419, 1.852)
N13: at (2.473, -1.835, 1.277)
H14: at (-1.618, -1.655, 0.906)
H15: at (-1.071, 0.069, 2.575)
H16: at (1.037, -0.133, -1.882)
C17: at (-0.595, -0.670, -0.614)

Bonds of each atom but hydrogen, with their lengths:
C1: C11 1.496, H14 1.082, C17 1.336
F2: C4 1.337
C4: F2 1.337, F5 1.338, F6 1.337, C7 1.508
F5: C4 1.338
F6: C4 1.337
C7: H3 1.087, C4 1.508, H16 1.089, C17 1.499
N8: C11 1.485, N12 1.234
C11: C1 1.496, N8 1.485, H10 1.089, H15 1.087
N12: N8 1.234, N13 1.135
N13: N12 1.135
C17: C1 1.336, C7 1.499, H9 1.082

Double bonds: C1=C17, N8=N12, N12=N13

C1=C17 Z: C11 and C7 on the same side

SMILES: [N-]=[N+]=NC/C=C\CC(F)(F)F

Atoms in the order of the SMILES: N13, N12, N8, C11, C1, C17, C7, C4, F6, F2, F5